**Acidities of O=[N+]([O-])c1cccc(NCCc2ccccc2)c1, computed (gas phase, 298.15 K, machine-learned potential, ±3 kJ/mol)**

| ion formed | atom | deprotonation enthalpy (kJ/mol) |
| --- | --- | --- |
| O=[N+]([O-])c1cccc([N-]CCc2ccccc2)c1 | N | 1462.5 |